**Computed bond dissociation enthalpies (gas phase, 298.15 K, from a machine-learned potential, ±0.5 kcal/mol)**

COC(=O)c1cc(Br)ccn1:

bond: radicals formed | bond dissociation enthalpy (kcal/mol)
C-H: COC(=O)c1[c]c(Br)ccn1 + [H] | 116.1
C-H: COC(=O)c1cc(Br)[c]cn1 + [H] | 114.9
C-H: COC(=O)c1cc(Br)c[c]n1 + [H] | 107.7
C-O: C[O] + O=[C]c1cc(Br)ccn1 | 100.8
C-C: CO[C]=O + Brc1c[c]ncc1 | 99.9
C-H: [CH2]OC(=O)c1cc(Br)ccn1 + [H] | 99.2
C-O: [CH3] + [O]C(=O)c1cc(Br)ccn1 | 88.2
C-Br: COC(=O)c1c[c]ccn1 + [Br] | 81.0

COc1cccc(C#N)c1:

C-C: COc1c[c]ccc1 + [C]#N | 133.7
C-H: COc1cc[c]c(C#N)c1 + [H] | 115.5
C-H: COc1[c]c(C#N)ccc1 + [H] | 114.5
C-H: COc1c[c]cc(C#N)c1 + [H] | 113.3
C-H: COc1[c]ccc(C#N)c1 + [H] | 113.3
C-O: C[O] + N#Cc1c[c]ccc1 | 102.7
C-H: [CH2]Oc1cccc(C#N)c1 + [H] | 98.3
C-O: [CH3] + N#Cc1cccc([O])c1 | 68.0

CS(=O)(=O)C(O)C(=O)CO:

O-H: CS(=O)(=O)C([O])C(=O)CO + [H] | 110.7
O-H: CS(=O)(=O)C(O)C(=O)C[O] + [H] | 109.7
C-H: [CH2]S(=O)(=O)C(O)C(=O)CO + [H] | 105.0
C-O: CS(=O)(=O)[CH]C(=O)CO + [OH] | 95.7
C-O: [CH2]C(=O)C(O)S(C)(=O)=O + [OH] | 89.0
C-C: CS(=O)(=O)C(O)[C]=O + [CH2]O | 88.5
C-H: CS(=O)(=O)[C](O)C(=O)CO + [H] | 88.4
C-H: CS(=O)(=O)C(O)C(=O)[CH]O + [H] | 81.1
C-C: CS(=O)(=O)[CH]O + O=[C]CO | 80.6
C-S: [CH3] + O=C(CO)C(O)[S](=O)=O | 71.6
C-S: C[S](=O)=O + O=C([CH]O)CO | 52.6

C=Cc1noc(NC(=O)ON(c2n[nH]nc2SC)C(C)(C)C)n1:

C-C: [CH]=C + CSc1n[nH]nc1N(OC(=O)Nc1n[c]no1)C(C)(C)C | 122.8
C-N: C=Cc1n[c]on1 + CSc1n[nH]nc1N(OC([NH])=O)C(C)(C)C | 116.6
C-H: [CH]=Cc1noc(NC(=O)ON(c2n[nH]nc2SC)C(C)(C)C)n1 + [H] | 112.6
C-H: C=[C]c1noc(NC(=O)ON(c2n[nH]nc2SC)C(C)(C)C)n1 + [H] | 108.5
C-H: [CH2]C(C)(C)N(OC(=O)Nc1nc(C=C)no1)c1n[nH]nc1SC + [H] | 103.9
N-H: C=Cc1noc([N]C(=O)ON(c2n[nH]nc2SC)C(C)(C)C)n1 + [H] | 101.8
C-S: C=Cc1noc(NC(=O)ON(c2[c]n[nH]n2)C(C)(C)C)n1 + C[S] | 95.8
C-H: [CH2]Sc1n[nH]nc1N(OC(=O)Nc1nc(C=C)no1)C(C)(C)C + [H] | 95.1
N-H: C=Cc1noc(NC(=O)ON(C2=N[N]N=C2SC)C(C)(C)C)n1 + [H] | 91.2
C-N: C=Cc1noc(NC(=O)O[N]C(C)(C)C)n1 + CSc1[c]n[nH]n1 | 90.5
C-C: C=Cc1noc(NC(=O)ON([C](C)C)c2n[nH]nc2SC)n1 + [CH3] | 89.1
C-N: C=Cc1noc([NH])n1 + CSc1n[nH]nc1N(O[C]=O)C(C)(C)C | 88.4
C-S: C=Cc1noc(NC(=O)ON(c2n[nH]nc2[S])C(C)(C)C)n1 + [CH3] | 68.5
C-N: C=Cc1noc(NC(=O)O[N]c2n[nH]nc2SC)n1 + C[C](C)C | 66.3
C-O: C=Cc1noc(N[C]=O)n1 + CSc1n[nH]nc1N([O])C(C)(C)C | 63.0
N-O: C=Cc1noc(NC([O])=O)n1 + CSc1n[nH]nc1[N]C(C)(C)C | 42.4

NC(=O)CC1CC1:

N-H: [NH]C(=O)CC1CC1 + [H] | 111.5
C-H: NC(=O)CC1[CH]C1 + [H] | 108.1
C-H: NC(=O)C[C]1CC1 + [H] | 105.3
C-N: [NH2] + O=[C]CC1CC1 | 97.9
C-C: [CH2]C(N)=O + [CH]1CC1 | 94.6
C-H: NC(=O)[CH]C1CC1 + [H] | 90.5
C-C: N[C]=O + [CH2]C1CC1 | 83.7

CC(=O)NC1CCC(C(C)C)C(NC(C)=O)C1:

N-H: CC(=O)[N]C1CCC(C(C)C)C(NC(C)=O)C1 + [H] | 107.4
N-H: CC(=O)[N]C1CC(NC(C)=O)CCC1C(C)C + [H] | 106.9
C-H: [CH2]C(C)C1CCC(NC(C)=O)CC1NC(C)=O + [H] | 101.2
C-H: CC(=O)NC1[CH]CC(C(C)C)C(NC(C)=O)C1 + [H] | 101.0
C-H: CC(=O)NC1[CH]C(NC(C)=O)C(C(C)C)CC1 + [H] | 101.0
C-H: [CH2]C(=O)NC1CC(NC(C)=O)CCC1C(C)C + [H] | 98.6
C-H: [CH2]C(=O)NC1CCC(C(C)C)C(NC(C)=O)C1 + [H] | 98.6
C-H: CC(=O)NC1C[CH]C(C(C)C)C(NC(C)=O)C1 + [H] | 97.9
C-H: CC(=O)NC1CC[C](C(C)C)C(NC(C)=O)C1 + [H] | 97.1
C-N: CC(=O)NC1CCC(C(C)C)C([NH])C1 + C[C]=O | 96.8
C-N: C[C]=O + CC(=O)NC1CC([NH])CCC1C(C)C | 96.6
C-N: CC([NH])=O + CC(=O)NC1C[CH]CCC1C(C)C | 96.3
C-N: CC(=O)NC1C[CH]C(C(C)C)CC1 + CC([NH])=O | 96.0
C-H: CC(=O)N[C]1CC(NC(C)=O)CCC1C(C)C + [H] | 95.7
C-H: C[C](C)C1CCC(NC(C)=O)CC1NC(C)=O + [H] | 95.3
C-H: CC(=O)N[C]1CCC(C(C)C)C(NC(C)=O)C1 + [H] | 93.6
C-C: CC(=O)NC1CCC(C(C)C)C(N[C]=O)C1 + [CH3] | 88.7
C-C: [CH3] + CC(=O)NC1CC(N[C]=O)CCC1C(C)C | 88.2
C-C: C[CH]C1CCC(NC(C)=O)CC1NC(C)=O + [CH3] | 87.0
C-C: CC(=O)NC1[CH]CCC(NC(C)=O)C1 + C[CH]C | 86.2

Oc1nc(C2CC2)c[nH]1:

C-H: Oc1nc(C2CC2)[c][nH]1 + [H] | 120.6
C-C: Oc1n[c]c[nH]1 + [CH]1CC1 | 118.6
C-O: [OH] + [c]1nc(C2CC2)c[nH]1 | 117.7
C-H: Oc1nc(C2[CH]C2)c[nH]1 + [H] | 108.7
C-H: Oc1nc([C]2CC2)c[nH]1 + [H] | 98.4
N-H: OC1=NC(C2CC2)=C[N]1 + [H] | 83.4
O-H: [O]c1nc(C2CC2)c[nH]1 + [H] | 73.7

BrCC=NCCc1ccccc1:

C-H: BrCC=NCCc1cc[c]cc1 + [H] | 112.9
C-H: BrCC=NCCc1[c]cccc1 + [H] | 112.6
C-H: BrCC=NCCc1c[c]ccc1 + [H] | 112.5
C-C: [CH2]CN=CCBr + [c]1ccccc1 | 104.6
C-H: BrC[C]=NCCc1ccccc1 + [H] | 99.5
C-H: BrCC=NC[CH]c1ccccc1 + [H] | 90.6
C-C: [CH2]Br + [CH]=NCCc1ccccc1 | 90.4
C-H: Br[CH]C=NCCc1ccccc1 + [H] | 89.0
C-H: BrCC=N[CH]Cc1ccccc1 + [H] | 86.0
C-N: [N]=CCBr + [CH2]Cc1ccccc1 | 79.0
C-C: [CH2]N=CCBr + [CH2]c1ccccc1 | 66.6
C-Br: [Br] + [CH2]C=NCCc1ccccc1 | 59.4